**Geometry, calculated (isolated molecules, Å, at the energy minimum)**

34
C12H17ClN2OS
C -2.8837 0.3155 0.6792
C -0.5219 3.5020 -0.6715
C -1.4503 0.5401 1.1478
C 2.0109 0.0329 -1.7864
H -0.4027 -1.9298 -2.5468
H 1.3594 0.6511 -2.4006
H -2.9365 0.3508 -0.4071
C 0.8844 -0.5003 0.2755
S 0.2466 3.9758 0.7712
C -0.9136 1.8709 0.7126
C 1.6953 -1.4563 -2.0560
H -0.4709 -2.8142 3.1210
N -1.1137 2.3414 -0.5611
H -3.5487 1.0787 1.0812
H -0.9112 -1.1189 3.3865
Cl 3.6635 0.3961 -2.3890
O -0.8290 -1.8005 1.4155
H 0.7085 -1.5244 2.7794
H 2.8496 0.3951 0.1967
N -0.2227 2.6103 1.5569
C 1.8827 0.4750 -0.2988
H 1.8850 -1.6527 -3.1100
C 0.2328 -1.8610 -1.6640
C -0.5610 -0.6235 0.7180
C -0.2217 -0.7724 -0.7271
H -1.4191 0.5667 2.2373
H 2.4119 -2.0549 -1.4919
H 1.5757 1.5191 -0.2590
H -0.5227 4.0933 -1.5741
H 0.2377 -2.8352 -1.1768
H 1.3628 -1.4422 0.5295
C -0.3474 -1.8019 2.7484
H -0.5040 0.1348 -1.2513
H -3.2263 -0.6613 1.0149
SMILES: CO[C@]1([C@H](C)c2ncsn2)[C@@H]2CC[C@H](Cl)C[C@H]21

24
C9H12N2S
C 0.5180 -2.1416 2.1209
C -0.3686 1.2748 -1.6727
N -0.8717 2.2358 -2.5542
C 0.0536 -0.9767 2.9766
H 0.9064 -0.3979 3.3321
C 0.7588 -0.6246 0.0956
N -2.1837 2.7203 -2.3809
C 0.7046 0.4714 -2.0821
C -0.3029 0.1866 0.4943
C -0.8619 1.1252 -0.3845
H 1.1054 0.5771 -3.0818
H 1.7095 -2.5049 0.3692
H -0.5143 -1.3145 3.8418
H -0.7187 2.0007 -3.5206
H -2.7854 1.9865 -2.0177
C 1.4066 -1.6574 0.9858
H 2.3258 -1.2434 1.4119
H 2.0639 -1.0735 -1.5385
H -1.6756 1.7454 -0.0343
S -1.0747 0.1073 2.0772
C 1.2421 -0.4506 -1.2071
H -2.1605 3.4654 -1.6983
H -0.3520 -2.6673 1.7241
H 1.0754 -2.8439 2.7430
SMILES: NNc1ccc2c(c1)SCCC2

23
C8H12O2S
H 1.8362 3.9481 -1.6193
H -1.4706 1.5304 -2.1167
H 0.4515 -1.1956 3.0191
H -1.6327 2.8711 -0.9840
H 0.1600 4.4695 -1.0434
C 0.9519 -2.8144 1.7692
C 0.8143 3.6811 -1.3933
C -1.0855 1.0097 -0.0777
C 0.3713 2.4340 -1.5456
S -0.9632 -3.5025 0.0098
H -2.1213 0.7920 0.1933
H 1.0470 1.6654 -1.9036
C 0.3337 -2.3284 0.5001
H -0.6055 1.4112 0.8142
H 1.4296 -3.7822 1.6886
C -0.4532 -0.3133 -0.4116
C -1.0285 1.9997 -1.2367
H 1.0621 -2.2946 -0.3073
H 1.4021 -2.5800 3.8006
O -0.2351 -0.7256 -1.5226
O -0.1816 -1.0144 0.7080
H -1.0136 -3.1035 -1.2667
C 0.9311 -2.1578 2.9257
SMILES: C=CCCC(=O)O[C@H](S)C=C

30
C9H16F3NO
H 1.3533 -1.0932 -0.5121
H 1.1131 -2.1621 0.8653
H -0.8737 -0.8470 1.6880
F -0.1123 0.2688 -3.1172
H -0.8575 1.8339 -1.4763
C -1.1994 1.6658 -0.4593
C -1.0765 -0.6644 -3.1940
F -1.6795 -0.5040 -4.3788
O -1.3861 -1.9233 -0.2783
H -0.6317 2.3241 0.1891
H -2.8209 -1.3137 -2.2189
C -2.0767 -0.5361 -2.0725
C -0.4274 0.0698 1.3064
H 1.5649 1.4010 -0.1715
N -0.9659 0.2931 -0.0317
C 1.5846 -1.2347 0.5438
H 2.6664 -1.3380 0.6402
C 1.4572 -0.2793 2.8455
H -2.5502 0.4368 -2.1709
H 1.1124 0.5479 3.4688
H 1.4532 2.0962 1.4561
H 1.0043 -1.1988 3.2183
F -0.4736 -1.8494 -3.2072
H -2.2538 1.9394 -0.3800
H -0.7526 0.9013 1.9361
C -1.4470 -0.7829 -0.7070
H 2.8592 1.1391 0.9913
H 2.5376 -0.3627 2.9652
C 1.7775 1.2243 0.8835
C 1.1014 -0.0518 1.3783
SMILES: CN(CC(C)(C)C)C(=O)CC(F)(F)F